Bond dissociation enthalpies, calculated (gas phase, 298.15 K, ±0.02 eV):

NCc1coc(O)n1

bond: radicals formed | bond dissociation enthalpy (eV)
C-H: NCc1[c]oc(O)n1 + [H] (hydrogen atom) | 5.300
C-O: NCc1co[c]n1 + [OH] (hydroxyl radical) | 5.273
C-C: [CH2]N + Oc1n[c]co1 | 4.516
N-H: [NH]Cc1coc(O)n1 + [H] (hydrogen atom) | 4.372
C-H: N[CH]c1coc(O)n1 + [H] (hydrogen atom) | 3.508
O-H: NCc1coc([O])n1 + [H] (hydrogen atom) | 3.362
C-N: [NH2] (amino radical) + [CH2]c1coc(O)n1 | 3.200

NCc1coc(S)n1

C-H: NCc1[c]oc(S)n1 + [H] (hydrogen atom) | 5.288
C-C: [CH2]N + Sc1n[c]co1 | 4.511
N-H: [NH]Cc1coc(S)n1 + [H] (hydrogen atom) | 4.374
C-S: NCc1co[c]n1 + [SH] (sulfanyl radical) | 4.058
C-H: N[CH]c1coc(S)n1 + [H] (hydrogen atom) | 3.520
S-H: NCc1coc([S])n1 + [H] (hydrogen atom) | 3.441
C-N: [NH2] (amino radical) + [CH2]c1coc(S)n1 | 3.228

NCc1nc(Br)co1

C-H: NCc1nc(Br)[c]o1 + [H] (hydrogen atom) | 5.321
C-C: [CH2]N + Brc1co[c]n1 | 4.601
N-H: [NH]Cc1nc(Br)co1 + [H] (hydrogen atom) | 4.392
C-Br: NCc1n[c]co1 + [Br] (bromine atom) | 3.701
C-H: N[CH]c1nc(Br)co1 + [H] (hydrogen atom) | 3.405
C-N: [NH2] (amino radical) + [CH2]c1nc(Br)co1 | 3.178